Conformers, computed (gas phase, atoms numbered as in the SMILES, hydrogens last, from a machine-learned potential, ±0.1 kcal/mol):

O=S(=O)(c1ncn[nH]1)[C@@H]1NC[C@@H]2CCC[C@H](C(F)F)[C@@]23NCS[C@@H]13

conformer,shape,energy above the lowest (kcal/mol)
1,O1-S2-C4-N5 -50°; O1-S2-C9-N10 174°; C15-C16-C17-F18 -42°,0.00
2,O1-S2-C4-N5 40°; O1-S2-C9-N10 49°; C15-C16-C17-F18 -47°; hydrogen bond N10-H···O1 2.28 Å,0.94
3,O1-S2-C4-N5 56°; O1-S2-C9-N10 -49°; C15-C16-C17-F18 54°; S2 on C9 equatorial; C13 on C12 axial; C16 on C20 equatorial; N21 on C20 axial; S23 on C24 equatorial; C11 on C12 equatorial; C17 on C16 equatorial; N21 on C20 equatorial; C24 on C20 axial; hydrogen bond N10-H···N5 2.28 Å,1.96
4,O1-S2-C4-N5 167°; O1-S2-C9-N10 -63°; C15-C16-C17-F18 -43°,2.24
5,O1-S2-C4-N5 -169°; O1-S2-C9-N10 53°; C15-C16-C17-F18 -43°,2.29

CC(=O)C/C=N\C(=O)Cc1ccncc1

conformer,shape,energy above the lowest (kcal/mol)
1,C1-C2-C4-C5 175°; C2-C4-C5-N6 -129°; C5-N6-C7-O8 -76°; N6-C7-C9-C10 -86°; C7-C9-C10-C11 94°,0.00
2,C1-C2-C4-C5 180°; C2-C4-C5-N6 61°; C5-N6-C7-O8 60°; N6-C7-C9-C10 167°; C7-C9-C10-C11 -98°,1.96
3,C1-C2-C4-C5 30°; C2-C4-C5-N6 109°; C5-N6-C7-O8 72°; N6-C7-C9-C10 46°; C7-C9-C10-C11 82°,2.47

O=S(=O)([C@@H]1CCCN1)[C@@H]1C[C@@H]2CO[C@@H]3NCCC[C@@]23O1

conformer,shape,energy above the lowest (kcal/mol)
1,O1-S2-C4-C5 -75°; O1-S2-C9-C10 20°; O13 on C14 equatorial; O20 on C19 axial; C11 on C19 equatorial; hydrogen bond N8-H···O20 2.27 Å,0.00
2,O1-S2-C4-C5 28°; O1-S2-C9-C10 39°; O13 on C14 equatorial; O20 on C19 axial; C11 on C19 equatorial,0.18
3,O1-S2-C4-C5 172°; O1-S2-C9-C10 52°; O13 on C14 equatorial; O20 on C19 axial; C11 on C19 equatorial,1.34

O=S(=O)([C@@H]1CCCN1)[C@@H]1C[C@@H]2CO[C@@H]3NCCC[C@]23O1

conformer,shape,energy above the lowest (kcal/mol)
1,O1-S2-C4-C5 -68°; O1-S2-C9-C10 59°; O13 on C14 axial; O20 on C19 axial; C11 on C19 equatorial,0.00
2,O1-S2-C4-C5 -82°; O1-S2-C9-C10 51°; O13 on C14 axial; O20 on C19 axial; C11 on C19 equatorial,2.57
3,O1-S2-C4-C5 73°; O1-S2-C9-C10 -171°; O13 on C14 axial; O20 on C19 axial; C11 on C19 equatorial; hydrogen bond N8-H···O20 2.30 Å,4.57
4,O1-S2-C4-C5 74°; O1-S2-C9-C10 38°; O13 on C14 axial; O20 on C19 axial; C11 on C19 equatorial,5.93

O=S(=O)([C@@H]1CCCN1)[C@@H]1C[C@H]2CO[C@@H]3NCCC[C@@]23O1

conformer,shape,energy above the lowest (kcal/mol)
1,O1-S2-C4-C5 26°; O1-S2-C9-C10 48°; O13 on C14 equatorial; O20 on C19 axial; C11 on C19 equatorial,0.00
2,O1-S2-C4-C5 62°; O1-S2-C9-C10 -81°; O13 on C14 equatorial; O20 on C19 axial; C11 on C19 equatorial,0.95
3,O1-S2-C4-C5 74°; O1-S2-C9-C10 -75°; O13 on C14 equatorial; O20 on C19 axial; C11 on C19 equatorial,1.14
4,O1-S2-C4-C5 -79°; O1-S2-C9-C10 -77°; O13 on C14 equatorial; O20 on C19 axial; C11 on C19 equatorial,1.70
5,O1-S2-C4-C5 29°; O1-S2-C9-C10 -44°; O13 on C14 equatorial; O20 on C19 axial; C11 on C19 equatorial,2.37

CN[C@@H]1[C@@H]2NC[C@H](C(C)(C)C)C[C@H]2C[C@@H]2CCOC[C@@]21C(N)=O

conformer,shape,energy above the lowest (kcal/mol)
1,C1-N2-C3-C4 -143°; C6-C7-C8-C9 -55°; C19-C20-C21-N22 21°; C20-C21-N22-H55 11°; hydrogen bond N2-H···N5 2.28 Å; hydrogen bond N22-H···O18 1.99 Å,0.00
2,C1-N2-C3-C4 -114°; C6-C7-C8-C9 70°; C19-C20-C21-N22 -73°; C20-C21-N22-H55 -178°; hydrogen bond N2-H···O18 2.03 Å; hydrogen bond N5-H···N2 2.18 Å,1.39
3,C1-N2-C3-C4 -153°; C6-C7-C8-C9 -79°; C19-C20-C21-N22 2°; C20-C21-N22-H55 25°; hydrogen bond N22-H···O18 2.00 Å,2.29